## Conformers (computed, gas phase, atoms numbered as in the SMILES, hydrogens last, ±0.4 kJ/mol)

### COC(=O)C1([C@@H](CCc2cc[nH]c2)/N=N/c2ccccc2)CC1

conformer: shape | energy above the lowest (kJ/mol)
1: C1-O2-C3-O4 1°; O2-C3-C5-C6 1°; C3-C5-C6-C7 -59°; C5-C6-C7-C8 -167°; C6-C7-C8-C9 63° | 0.0
2: C1-O2-C3-O4 2°; O2-C3-C5-C6 -174°; C3-C5-C6-C7 88°; C5-C6-C7-C8 -58°; C6-C7-C8-C9 81° | 4.5
3: C1-O2-C3-O4 0°; O2-C3-C5-C6 176°; C3-C5-C6-C7 164°; C5-C6-C7-C8 -176°; C6-C7-C8-C9 68° | 6.7
4: C1-O2-C3-O4 0°; O2-C3-C5-C6 0°; C3-C5-C6-C7 -53°; C5-C6-C7-C8 -51°; C6-C7-C8-C9 -177° | 7.2
5: C1-O2-C3-O4 0°; O2-C3-C5-C6 175°; C3-C5-C6-C7 162°; C5-C6-C7-C8 179°; C6-C7-C8-C9 177° | 10.0

### C=CO[C@@H](/C=C/B(O)O)OC(C)=O

1: C1-C2-O3-C4 0°; C2-O3-C4-C5 166°; O3-C4-C5-C6 -132°; C5-C6-B7-O8 1°; C6-B7-O8-H20 -180° | 0.0
2: C1-C2-O3-C4 166°; C2-O3-C4-C5 161°; O3-C4-C5-C6 -10°; C5-C6-B7-O8 -178°; C6-B7-O8-H20 0° | 1.6
3: C1-C2-O3-C4 0°; C2-O3-C4-C5 166°; O3-C4-C5-C6 -132°; C5-C6-B7-O8 176°; C6-B7-O8-H20 180° | 1.8